## Calculated conformers (isolated molecules, atoms numbered as in the SMILES, hydrogens last, ±0.4 kJ/mol)

### OB(O)/C=C\B(O)O

conformer  shape                                                                                                                        energy above the lowest (kJ/mol)
1          H9-O1-B2-O3 0°; O1-B2-O3-H10 -179°; O1-B2-C4-C5 180°; C4-C5-B6-O7 179°; C5-B6-O7-H13 0°; hydrogen bond O3-H···O8 1.77 Å      0.0
2          H9-O1-B2-O3 0°; O1-B2-O3-H10 0°; O1-B2-C4-C5 180°; C4-C5-B6-O7 0°; C5-B6-O7-H13 0°; hydrogen bond O7-H···O3 1.78 Å           13.6
3          H9-O1-B2-O3 176°; O1-B2-O3-H10 168°; O1-B2-C4-C5 129°; C4-C5-B6-O7 -178°; C5-B6-O7-H13 179°; hydrogen bond O8-H···O3 2.06 Å  22.0
4          H9-O1-B2-O3 0°; O1-B2-O3-H10 0°; O1-B2-C4-C5 180°; C4-C5-B6-O7 -94°; C5-B6-O7-H13 7°                                         35.8

### OB(O)/C=C\C(F)F

conformer  shape                                                                    energy above the lowest (kJ/mol)
1          H9-O1-B2-O3 0°; O1-B2-O3-H10 -180°; O1-B2-C4-C5 3°; C4-C5-C6-F7 121°     0.0
2          H9-O1-B2-O3 1°; O1-B2-O3-H10 -173°; O1-B2-C4-C5 -150°; C4-C5-C6-F7 169°  0.3
3          H9-O1-B2-O3 178°; O1-B2-O3-H10 1°; O1-B2-C4-C5 -21°; C4-C5-C6-F7 55°     5.6

### OB(O)/C=C/C1CCC1

conformer  shape                                                                     energy above the lowest (kJ/mol)
1          H10-O1-B2-O3 0°; O1-B2-O3-H11 180°; O1-B2-C4-C5 0°; C4-C5-C6-C7 -128°     0.0
2          H10-O1-B2-O3 0°; O1-B2-O3-H11 -179°; O1-B2-C4-C5 -176°; C4-C5-C6-C7 129°  1.1
3          H10-O1-B2-O3 0°; O1-B2-O3-H11 0°; O1-B2-C4-C5 0°; C4-C5-C6-C7 -128°       11.0

### OB(O)/C=C\C1CCC1

conformer  shape                                                                    energy above the lowest (kJ/mol)
1          H10-O1-B2-O3 0°; O1-B2-O3-H11 180°; O1-B2-C4-C5 1°; C4-C5-C6-C7 -130°    0.0
2          H10-O1-B2-O3 175°; O1-B2-O3-H11 0°; O1-B2-C4-C5 -33°; C4-C5-C6-C7 -143°  3.3
3          H10-O1-B2-O3 -177°; O1-B2-O3-H11 0°; O1-B2-C4-C5 45°; C4-C5-C6-C7 24°    9.1

### OB(O)/C=C\S

conformer  shape                                                                    energy above the lowest (kJ/mol)
1          H7-O1-B2-O3 1°; O1-B2-O3-H8 178°; O1-B2-C4-C5 171°; C4-C5-S6-H11 143°    0.0
2          H7-O1-B2-O3 180°; O1-B2-O3-H8 0°; O1-B2-C4-C5 180°; C4-C5-S6-H11 180°    4.4
3          H7-O1-B2-O3 179°; O1-B2-O3-H8 178°; O1-B2-C4-C5 165°; C4-C5-S6-H11 151°  10.8

### OB(O)/C=C/c1ccccc1

conformer  shape                                                                     energy above the lowest (kJ/mol)
1          H12-O1-B2-O3 -180°; O1-B2-O3-H13 0°; O1-B2-C4-C5 179°; C4-C5-C6-C7 -178°  0.0
2          H12-O1-B2-O3 0°; O1-B2-O3-H13 180°; O1-B2-C4-C5 -180°; C4-C5-C6-C7 -177°  1.7
3          H12-O1-B2-O3 0°; O1-B2-O3-H13 0°; O1-B2-C4-C5 -180°; C4-C5-C6-C7 -178°    10.3